# Isomers (computed, gas phase, 298.15 K)

## C8H14ClP (±0.5 kcal/mol)

| isomer | relative enthalpy (kcal/mol) |
| --- | --- |
| CP(C)[C@@H]1CCC=C[C@@H]1Cl | 0.0 |
| CP(C)C1=CCC[C@@H]1CCl | 1.1 |
| CP(C)[C@@H]1CCC=C1CCl | 2.1 |
| CP(C)/C=C\[C@@H]1C[C@H]1CCl | 24.4 |

## C8H14O (±0.19 kcal/mol)

| isomer | relative enthalpy (kcal/mol) |
| --- | --- |
| C[C@@H]1CCC(=O)[C@H](C)C1 | 0.0 |
| C[C@@H]1CCC(=O)[C@@H](C)C1 | 1.6 |

## C13H14N2 (±0.2 kcal/mol)

| isomer | relative enthalpy (kcal/mol) |
| --- | --- |
| C=C[C@@H](N/C=C\CC#N)c1ccccc1 | 0.0 |
| C=C[C@@H](N/C=C/CC#N)c1ccccc1 | 0.1 |

## C15H21N5O3 (±0.3 kcal/mol)

| isomer | relative enthalpy (kcal/mol) |
| --- | --- |
| COC(=O)[C@@]12CC[C@@H]1CCC[C@H]2/C(C)=N/c1cnnn1/C=N/O | 0.0 |
| COC(=O)[C@@]12CC[C@@H]1CCC[C@@H]2/C(C)=N/c1cnnn1/C=N\O | 3.6 |
| COC(=O)[C@@]12CC[C@@H]1CCC[C@@H]2/C(C)=N\c1cnnn1/C=N/O | 7.3 |
| COC(=O)[C@@]12CC[C@@H]1CCC[C@H]2/C(C)=N\c1cnnn1/C=N/O | 8.2 |